Conformers (calculated, isolated molecules, atoms numbered as in the SMILES, hydrogens last, from a machine-learned potential, ±0.4 kJ/mol)

O=[N+]([O-])[C@@H]1CC[C@@H]1Oc1ccccc1

conformer: shape, ΔE (kJ/mol)
1: O1-N2-C4-C5 -160°; C6-C7-O8-C9 76°; C7-O8-C9-C10 180°, 0.0
2: O1-N2-C4-C5 174°; C6-C7-O8-C9 80°; C7-O8-C9-C10 179°, 0.2
3: O1-N2-C4-C5 -166°; C6-C7-O8-C9 163°; C7-O8-C9-C10 -65°, 3.0
4: O1-N2-C4-C5 6°; C6-C7-O8-C9 166°; C7-O8-C9-C10 122°, 8.8

O=[N+]([O-])[C@@H]1CC[C@H]1Oc1ccccc1

1: O1-N2-C4-C5 59°; C6-C7-O8-C9 -180°; C7-O8-C9-C10 4°, 0.0
2: O1-N2-C4-C5 58°; C6-C7-O8-C9 -77°; C7-O8-C9-C10 -180°, 3.5

O=COB(O)n1c(Cl)nnc1/C=N/O

1: O1-C2-O3-B4 -180°; C2-O3-B4-O5 0°; O3-B4-O5-H16 -180°; O3-B4-N6-C7 -1°; N10-C11-C12-N13 -179°; hydrogen bond O5-H···N13 1.68 Å, 0.0
2: O1-C2-O3-B4 0°; C2-O3-B4-O5 -9°; O3-B4-O5-H16 6°; O3-B4-N6-C7 96°; N10-C11-C12-N13 175°; hydrogen bond O5-H···O1 1.94 Å, 1.0
3: O1-C2-O3-B4 -13°; C2-O3-B4-O5 173°; O3-B4-O5-H16 176°; O3-B4-N6-C7 -85°; N10-C11-C12-N13 -179°, 18.7
4: O1-C2-O3-B4 -180°; C2-O3-B4-O5 12°; O3-B4-O5-H16 178°; O3-B4-N6-C7 -125°; N10-C11-C12-N13 -158°, 21.6

OC[C@@H]1CO[C@H](CO)C1

1: H10-O1-C2-C3 56°; O1-C2-C3-C4 53°; O5-C6-C7-O8 -54°; C6-C7-O8-H19 57°; hydrogen bond O1-H···O8 2.10 Å, 0.0
2: H10-O1-C2-C3 -38°; O1-C2-C3-C4 62°; O5-C6-C7-O8 60°; C6-C7-O8-H19 -53°; hydrogen bond O1-H···O5 2.11 Å, 3.3
3: H10-O1-C2-C3 174°; O1-C2-C3-C4 52°; O5-C6-C7-O8 -68°; C6-C7-O8-H19 35°; hydrogen bond O8-H···O1 2.12 Å, 7.3
4: H10-O1-C2-C3 179°; O1-C2-C3-C4 -179°; O5-C6-C7-O8 -56°; C6-C7-O8-H19 53°, 7.5
5: H10-O1-C2-C3 -66°; O1-C2-C3-C4 -178°; O5-C6-C7-O8 -57°; C6-C7-O8-H19 54°, 8.0

N#C[C@@H](C[SiH3])C(N)=O

1: C2-C3-C4-Si5 -179°; C2-C3-C6-N7 13°; C3-C6-N7-H15 -6°, 0.0
2: C2-C3-C4-Si5 -64°; C2-C3-C6-N7 2°; C3-C6-N7-H15 179°, 4.0
3: C2-C3-C4-Si5 57°; C2-C3-C6-N7 9°; C3-C6-N7-H15 -7°, 4.4

O=C(/C=C\CC1CC1)CO

1: O1-C2-C3-C4 -14°; C3-C4-C5-C6 108°; C4-C5-C6-C7 -84°; O1-C2-C9-O10 1°; C2-C9-O10-H22 -1°; hydrogen bond O10-H···O1 2.00 Å, 0.0
2: O1-C2-C3-C4 -12°; C3-C4-C5-C6 -139°; C4-C5-C6-C7 -80°; O1-C2-C9-O10 1°; C2-C9-O10-H22 -1°; hydrogen bond O10-H···O1 2.00 Å, 1.1
3: O1-C2-C3-C4 -16°; C3-C4-C5-C6 96°; C4-C5-C6-C7 151°; O1-C2-C9-O10 0°; C2-C9-O10-H22 0°; hydrogen bond O10-H···O1 2.00 Å, 1.3
4: O1-C2-C3-C4 9°; C3-C4-C5-C6 155°; C4-C5-C6-C7 -82°; O1-C2-C9-O10 0°; C2-C9-O10-H22 0°; hydrogen bond O10-H···O1 2.00 Å, 1.6